**Conformers (computed, isolated molecules, atoms numbered as in the SMILES, hydrogens last, ±0.1 kcal/mol)**

**O=C(Nc1cc(B(O)O)ncn1)c1ccccn1**

conformer: shape, ΔE (kcal/mol)
1: O1-C2-N3-C4 -1°; C2-N3-C4-C5 175°; C5-C6-B7-O8 0°; C6-B7-O8-H21 180°; C6-B7-O9-H22 0°; hydrogen bond N3-H···N18 2.08 Å; hydrogen bond O9-H···N10 2.23 Å, 0.00
2: O1-C2-N3-C4 -1°; C2-N3-C4-C5 1°; C5-C6-B7-O8 -175°; C6-B7-O8-H21 -180°; C6-B7-O9-H22 -180°, 2.14
3: O1-C2-N3-C4 -1°; C2-N3-C4-C5 -173°; C5-C6-B7-O8 0°; C6-B7-O8-H21 0°; C6-B7-O9-H22 0°; hydrogen bond N3-H···N18 2.07 Å; hydrogen bond O9-H···N10 2.19 Å, 3.81
4: O1-C2-N3-C4 155°; C2-N3-C4-C5 163°; C5-C6-B7-O8 0°; C6-B7-O8-H21 -180°; C6-B7-O9-H22 0°; hydrogen bond O9-H···N10 2.24 Å, 4.29
5: O1-C2-N3-C4 162°; C2-N3-C4-C5 -19°; C5-C6-B7-O8 179°; C6-B7-O8-H21 -180°; C6-B7-O9-H22 -180°, 11.90

**C[Si](C)(C)[C@@H](C#N)CC(N)=O**

1: C1-Si2-C5-C6 -52°; Si2-C5-C8-C9 -55°; C5-C8-C9-N10 -77°; C8-C9-N10-H24 13°, 0.00
2: C1-Si2-C5-C6 -177°; Si2-C5-C8-C9 78°; C5-C8-C9-N10 -154°; C8-C9-N10-H24 -8°, 0.76
3: C1-Si2-C5-C6 177°; Si2-C5-C8-C9 169°; C5-C8-C9-N10 83°; C8-C9-N10-H24 -16°, 0.80

**FC(F)C(F)(F)NC(F)(F)c1nsc(Br)n1**

1: F1-C2-C4-F5 -70°; C2-C4-N7-C8 168°; C4-N7-C8-F9 43°; N7-C8-C11-N12 155°; hydrogen bond N7-H···N16 2.19 Å, 0.00
2: F1-C2-C4-F5 -59°; C2-C4-N7-C8 55°; C4-N7-C8-F9 47°; N7-C8-C11-N12 153°, 0.62
3: F1-C2-C4-F5 67°; C2-C4-N7-C8 -75°; C4-N7-C8-F9 46°; N7-C8-C11-N12 156°, 0.67
4: F1-C2-C4-F5 179°; C2-C4-N7-C8 -164°; C4-N7-C8-F9 -50°; N7-C8-C11-N12 -137°, 1.06
5: F1-C2-C4-F5 -71°; C2-C4-N7-C8 -174°; C4-N7-C8-F9 -176°; N7-C8-C11-N12 111°, 1.29